**Geometry (computed, isolated molecules, Å, at the energy minimum)**

**C[C@]1(OCCCO)[C@H](NO)CCC[C@H]1S(N)(=O)=O, C10H22N2O5S**

40
C[C@]1(OCCCO)[C@H](NO)CCC[C@H]1S(N)(=O)=O C10H22N2O5S
C 0.458 1.375 1.274
C 0.120 0.622 -0.012
O 0.395 -0.783 0.113
C 1.713 -1.168 0.495
C 1.607 -2.440 1.311
C 0.942 -2.217 2.653
O 1.781 -1.345 3.403
C 0.977 1.187 -1.175
N 1.100 2.645 -1.106
O -0.165 3.269 -1.414
C 0.596 0.619 -2.541
C -0.889 0.739 -2.851
C -1.695 0.069 -1.748
C -1.381 0.665 -0.372
S -2.470 -0.114 0.838
N -2.293 -1.737 0.675
O -3.807 0.179 0.425
O -2.029 0.225 2.152
H 0.200 0.778 2.141
H 1.514 1.634 1.302
H -0.106 2.304 1.324
H 2.186 -0.393 1.096
H 2.318 -1.340 -0.400
H 2.610 -2.837 1.475
H 1.047 -3.189 0.746
H -0.047 -1.772 2.525
H 0.825 -3.173 3.169
H 1.296 -1.051 4.175
H 2.001 0.871 -0.952
H 1.690 2.924 -1.884
H -0.243 3.919 -0.712
H 1.199 1.112 -3.307
H 0.872 -0.439 -2.552
H -1.108 0.253 -3.802
H -1.175 1.785 -2.942
H -2.764 0.164 -1.934
H -1.448 -0.994 -1.738
H -1.708 1.705 -0.349
H -2.811 -2.076 -0.123
H -1.309 -1.975 0.620

Rotational constants (GHz): 0.463, 0.350, 0.262

**C[C@]1(OCCCO)[C@H](NO)CCC[C@@H]1S(N)(=O)=O, C10H22N2O5S**

40
C[C@]1(OCCCO)[C@H](NO)CCC[C@@H]1S(N)(=O)=O C10H22N2O5S
C -0.713 -0.184 1.879
C -0.222 0.203 0.491
O 0.044 -1.064 -0.130
C 0.836 -1.088 -1.314
C 0.878 -2.515 -1.823
C 1.469 -3.489 -0.814
O 0.600 -3.756 0.269
C 1.054 1.072 0.557
N 2.119 0.318 1.217
O 3.318 1.111 1.095
C 0.788 2.441 1.177
C -0.262 3.199 0.378
C -1.546 2.388 0.256
C -1.254 1.006 -0.339
S -2.846 0.214 -0.635
N -2.589 -1.230 -1.346
O -3.500 1.017 -1.619
O -3.449 -0.039 0.632
H -1.032 0.678 2.458
H 0.086 -0.697 2.413
H -1.561 -0.858 1.803
H 0.416 -0.422 -2.076
H 1.850 -0.755 -1.081
H 1.488 -2.524 -2.729
H -0.123 -2.855 -2.099
H 1.657 -4.448 -1.294
H 2.430 -3.102 -0.455
H 0.351 -2.900 0.631
H 1.401 1.238 -0.466
H 1.941 0.328 2.216
H 3.947 0.477 0.745
H 0.455 2.316 2.211
H 1.728 2.989 1.204
H 0.128 3.410 -0.621
H -0.476 4.160 0.844
H -2.266 2.899 -0.381
H -2.013 2.265 1.234
H -0.849 1.146 -1.346
H -2.330 -1.134 -2.317
H -1.952 -1.818 -0.823

Rotational constants (GHz): 0.431, 0.359, 0.232

**C[C@]1(OCCCO)[C@@H](NO)CCC[C@H]1S(N)(=O)=O, C10H22N2O5S**

40
C[C@]1(OCCCO)[C@@H](NO)CCC[C@H]1S(N)(=O)=O C10H22N2O5S
C -2.233 0.948 0.023
C -0.840 0.315 -0.088
O -0.372 -0.075 1.190
C -0.516 0.861 2.256
C 0.610 0.672 3.268
C 1.165 -0.741 3.348
O 2.008 -1.040 2.238
C 0.143 1.312 -0.731
N 1.524 0.817 -0.644
O 2.104 1.222 0.597
C -0.214 1.584 -2.192
C -0.296 0.308 -3.021
C -1.272 -0.694 -2.413
C -1.021 -0.983 -0.922
S 0.111 -2.381 -0.751
N 1.441 -1.911 -1.574
O -0.475 -3.457 -1.488
O 0.394 -2.629 0.637
H -2.181 1.933 0.483
H -2.705 1.063 -0.948
H -2.865 0.309 0.639
H -0.494 1.887 1.886
H -1.487 0.694 2.731
H 0.232 0.959 4.252
H 1.437 1.343 3.036
H 0.360 -1.476 3.407
H 1.773 -0.832 4.248
H 1.485 -1.602 1.645
H 0.085 2.250 -0.170
H 2.067 1.344 -1.321
H 2.133 0.401 1.127
H 0.524 2.270 -2.615
H -1.170 2.109 -2.223
H -0.625 0.550 -4.033
H 0.688 -0.149 -3.108
H -1.250 -1.635 -2.960
H -2.287 -0.306 -2.505
H -1.904 -1.484 -0.511
H 2.086 -2.688 -1.647
H 1.836 -1.069 -1.144

Rotational constants (GHz): 0.524, 0.383, 0.305

**CN(c1nccc(Cl)n1)C1CCCCCC1, C12H18ClN3**

34
CN(c1nccc(Cl)n1)C1CCCCCC1 C12H18ClN3
C 0.227 -2.383 1.020
N 0.255 -1.370 -0.020
C 1.090 -1.555 -1.068
N 1.701 -2.752 -1.161
C 2.486 -2.924 -2.219
C 2.701 -1.954 -3.187
C 2.028 -0.761 -2.962
Cl 2.232 0.542 -4.085
N 1.241 -0.531 -1.940
C -0.295 -0.043 0.270
C -1.745 -0.128 0.757
C -2.578 1.056 0.266
C -2.258 2.405 0.902
C -0.791 2.832 0.864
C 0.097 2.007 1.799
C 0.650 0.707 1.211
H -0.540 -2.115 1.741
H -0.006 -3.355 0.594
H 1.187 -2.465 1.532
H 2.974 -3.887 -2.295
H 3.345 -2.103 -4.036
H -0.306 0.472 -0.687
H -2.184 -1.044 0.359
H -1.795 -0.197 1.848
H -2.451 1.130 -0.818
H -3.635 0.839 0.437
H -2.867 3.165 0.409
H -2.576 2.388 1.950
H -0.739 3.879 1.169
H -0.408 2.794 -0.160
H 0.945 2.611 2.125
H -0.478 1.787 2.703
H 0.931 0.041 2.032
H 1.563 0.913 0.648

Rotational constants (GHz): 0.724, 0.290, 0.235

**O=CN(CO)CB(O)O, C3H8BNO4**

17
O=CN(CO)CB(O)O C3H8BNO4
O -0.928 -0.879 -2.536
C -0.974 -1.099 -1.336
N 0.032 -0.795 -0.486
C 1.178 -0.155 -1.085
O 0.875 1.150 -1.548
C -0.159 -0.769 0.962
B -0.289 0.679 1.613
O -0.584 0.695 2.942
O -0.132 1.842 0.946
H -1.842 -1.562 -0.849
H 1.527 -0.769 -1.912
H 1.956 -0.053 -0.334
H 0.281 1.021 -2.298
H 0.650 -1.324 1.444
H -1.068 -1.331 1.188
H -0.643 1.592 3.280
H 0.120 1.757 0.012

Rotational constants (GHz): 2.821, 1.058, 0.897

**Nc1ccc([C@H]2C[C@H]2/C=C/Br)cc1, C11H12BrN**

25
Nc1ccc([C@H]2C[C@H]2/C=C/Br)cc1 C11H12BrN
N 4.103 0.316 0.578
C 2.740 0.514 0.340
C 1.815 0.420 1.383
C 0.458 0.560 1.135
C -0.023 0.794 -0.155
C -1.482 0.972 -0.397
C -2.141 0.368 -1.598
C -2.446 -0.190 -0.226
C -1.929 -1.519 0.135
C -2.603 -2.361 0.913
Br -1.941 -4.063 1.377
C 0.905 0.879 -1.190
C 2.268 0.741 -0.952
H 4.391 0.537 1.517
H 4.705 0.755 -0.098
H 2.164 0.227 2.390
H -0.244 0.476 1.954
H -1.885 1.924 -0.073
H -1.527 -0.249 -2.238
H -2.917 0.924 -2.102
H -3.412 0.058 0.191
H -0.958 -1.805 -0.251
H -3.571 -2.148 1.340
H 0.560 1.061 -2.199
H 2.970 0.808 -1.773

Rotational constants (GHz): 0.835, 0.273, 0.221